# Electron affinities of radicals, computed (gas phase, 298.15 K, machine-learned potential, ±0.02 eV)

radical	anion	electron affinity (eV)
CO[C]1CC(c2ccccc2)CCC1=O	CO[C-]1CC(c2ccccc2)CCC1=O	1.461
[CH2]C(=O)N1CCC(C(C)=O)C1	[CH2-]C(=O)N1CCC(C(C)=O)C1	1.697
COC1CC(c2ccccc2)C[CH]C1=O	COC1CC(c2ccccc2)C[CH-]C1=O	1.913
CC(C)CCC[CH]S(C)(=O)=O	CC(C)CCC[CH-]S(C)(=O)=O	1.986
CC(=O)[C]1CCN(C(C)=O)C1	CC(=O)[C-]1CCN(C(C)=O)C1	2.004
[CH2]S(=O)(=O)CCCCC(C)C	[CH2-]S(=O)(=O)CCCCC(C)C	2.267
[CH2]C(=O)C1CCN(C(C)=O)C1	[CH2-]C(=O)C1CCN(C(C)=O)C1	2.330
[CH2]C(=O)Nc1nc(S(C)(=O)=O)co1	[CH2-]C(=O)Nc1nc(S(C)(=O)=O)co1	2.473
[CH2]S(=O)(=O)c1coc(NC(C)=O)n1	[CH2-]S(=O)(=O)c1coc(NC(C)=O)n1	2.577
[C]#CCC(C=C)CCCC	[C-]#CCC(C=C)CCCC	2.988
CC(=O)[N]c1nc(S(C)(=O)=O)co1	CC(=O)[N-]c1nc(S(C)(=O)=O)co1	3.454